## Calculated proton affinities (isolated molecules, 298.15 K, machine-learned potential, ±0.02 eV)

### C=CC1CC1NC(C)=O

ion formed,atom,proton affinity (eV)
C=CC1CC1NC(C)=[OH+],O,9.449

### C=CN1CCOC(c2ccccc2)C1

ion formed,atom,proton affinity (eV)
C=C[NH+]1CCOC(c2ccccc2)C1,N,9.577
C=CN1CC[OH+]C(c2ccccc2)C1,O,8.666

### CC(C)(C)c1cncs1

ion formed,atom,proton affinity (eV)
CC(C)(C)c1c[nH+]cs1,N,9.658